One bond to hydrogen stretched or pressed: calculated positions (pm) and forces (nN, ±0.014); atoms in the order of the SMILES, hydrogens last

molecule	bond	relaxed length (pm)	length (pm)	force on H, away from its neighbour (nN)	energy above the relaxed shape (zJ)
COC(=O)[C@@H](CS)CC=O	C8–H18	109.4	100.7	5.796	23

COC(=O)[C@@H](CS)CC=O

20
positions, forces
C -105.6 286.2 84.4 -0.014 0.010 -0.015
O -50.1 182.4 2.7 0.002 -0.011 -0.020
C -70.8 58.1 49.2 0.013 -0.014 0.003
O -130.0 35.1 151.5 -0.012 0.005 0.010
C -14.0 -46.4 -44.5 -0.084 0.044 -0.118
C 122.4 -5.9 -100.8 -0.026 0.005 0.009
S 251.0 18.5 24.9 0.016 -0.032 -0.008
C -12.3 -182.3 23.1 -4.134 0.352 -3.464
C -1.6 -296.6 -73.2 -0.082 -0.033 -0.128
O 1.6 -285.1 -193.5 -0.010 -0.015 0.017
H -82.6 378.9 33.1 0.001 0.004 0.000
H -213.0 273.1 94.2 0.006 0.001 -0.002
H -60.4 284.6 183.2 0.005 -0.005 0.026
H -82.5 -50.9 -129.8 0.014 0.021 0.007
H 114.2 84.2 -160.6 -0.006 -0.010 0.002
H 159.0 -85.7 -165.0 0.009 0.003 -0.005
H 204.6 135.0 71.3 -0.013 0.012 0.012
H 63.9 -188.7 88.6 4.382 -0.354 3.777
H -102.7 -197.0 82.6 -0.084 0.006 -0.101
H 2.6 -396.8 -26.9 0.018 0.013 -0.001